Tautomers (computed, isolated molecules, 298.15 K, ±0.02 eV):

{"tautomer_a": "CC(=O)CC(=O)C=C(O)Cl", "tautomer_b": "CC(=O)CC(=O)CC(=O)Cl", "delta_h_a_to_b_ev": -0.220, "delta_g_a_to_b_ev": -0.261}
{"tautomer_a": "CC(=O)CC(=O)C=C(O)Cl", "tautomer_b": "CC(O)=CC(=O)C=C(O)Cl", "delta_h_a_to_b_ev": 0.313, "delta_g_a_to_b_ev": 0.327}
{"tautomer_a": "CC(=O)CC(=O)C=C(O)Cl", "tautomer_b": "C=C(O)CC(=O)C=C(O)Cl", "delta_h_a_to_b_ev": 0.436, "delta_g_a_to_b_ev": 0.480}
{"tautomer_a": "CC(=O)CC(=O)C=C(O)Cl", "tautomer_b": "C=C(O)CC(O)=CC(=O)Cl", "delta_h_a_to_b_ev": 0.200, "delta_g_a_to_b_ev": 0.212}
{"tautomer_a": "CC(=O)CC(=O)C=CO", "tautomer_b": "CC(O)=CC(O)=CC=O", "delta_h_a_to_b_ev": 0.005, "delta_g_a_to_b_ev": 0.061}
{"tautomer_a": "CC(=O)CC(=O)C=CO", "tautomer_b": "CC(=O)CC(=O)CC=O", "delta_h_a_to_b_ev": 0.150, "delta_g_a_to_b_ev": 0.109}
{"tautomer_a": "CC(=O)CC(=O)C=CO", "tautomer_b": "CC(O)=CC(=O)C=CO", "delta_h_a_to_b_ev": 0.157, "delta_g_a_to_b_ev": 0.179}
{"tautomer_a": "CC(=O)CC(=O)C=CO", "tautomer_b": "CC(=O)C=C(O)CC=O", "delta_h_a_to_b_ev": 0.033, "delta_g_a_to_b_ev": 0.013}
{"tautomer_a": "CC(=O)CC(O)=CC(=O)CC(F)F", "tautomer_b": "CC(O)=CC(O)=CC(O)=CC(F)F", "delta_h_a_to_b_ev": 0.755, "delta_g_a_to_b_ev": 0.790}
{"tautomer_a": "CC(=O)CC(O)=CC(=O)CC(F)F", "tautomer_b": "CC(O)=CC(=O)CC(O)=CC(F)F", "delta_h_a_to_b_ev": 0.274, "delta_g_a_to_b_ev": 0.302}
{"tautomer_a": "CC(=O)CC(O)=CC(=O)CC(F)F", "tautomer_b": "C=C(O)C=C(O)CC(O)=CC(F)F", "delta_h_a_to_b_ev": 1.208, "delta_g_a_to_b_ev": 1.226}
{"tautomer_a": "CC(=O)CC(O)=CC(=O)CC(F)F", "tautomer_b": "CC(=O)CC(=O)CC(=O)CC(F)F", "delta_h_a_to_b_ev": 0.080, "delta_g_a_to_b_ev": 0.056}
{"tautomer_a": "CC(=O)CC(O)=CC(=O)CS(C)=O", "tautomer_b": "CC(=O)CC(=O)C=C(O)CS(C)=O", "delta_h_a_to_b_ev": 0.007, "delta_g_a_to_b_ev": -0.006}
{"tautomer_a": "CC(=O)CC(O)=CC(=O)CS(C)=O", "tautomer_b": "C=C(O)CC(=O)CC(O)=CS(C)=O", "delta_h_a_to_b_ev": 0.823, "delta_g_a_to_b_ev": 0.814}
{"tautomer_a": "CC(=O)CC(O)=CC(=O)CS(C)=O", "tautomer_b": "CC(O)=CC(O)=CC(O)=CS(C)=O", "delta_h_a_to_b_ev": 0.709, "delta_g_a_to_b_ev": 0.722}
{"tautomer_a": "CC(=O)CC(O)=CC(=O)CS(C)=O", "tautomer_b": "C=C(O)C=C(O)CC(O)=CS(C)=O", "delta_h_a_to_b_ev": 0.944, "delta_g_a_to_b_ev": 0.956}
{"tautomer_a": "CC(=O)CCC(=O)C=C(O)C(=O)O", "tautomer_b": "C=C(O)CC=C(O)CC(=O)C(=O)O", "delta_h_a_to_b_ev": 1.103, "delta_g_a_to_b_ev": 1.106}
{"tautomer_a": "CC(=O)CCC(=O)C=C(O)C(=O)O", "tautomer_b": "CC(O)=CCC(=O)C=C(O)C(=O)O", "delta_h_a_to_b_ev": 0.503, "delta_g_a_to_b_ev": 0.509}
{"tautomer_a": "CC(=O)CCC(=O)C=C(O)C(=O)O", "tautomer_b": "CC(O)=CCC(O)=CC(=O)C(=O)O", "delta_h_a_to_b_ev": 0.517, "delta_g_a_to_b_ev": 0.530}
{"tautomer_a": "CC(=O)CCC(=O)C=C(O)C(=O)O", "tautomer_b": "CC(O)=CCC(=O)CC(=O)C(=O)O", "delta_h_a_to_b_ev": 0.675, "delta_g_a_to_b_ev": 0.677}
{"tautomer_a": "CC(=O)CCC(=O)C=CO", "tautomer_b": "CC(O)=CC=C(O)CC=O", "delta_h_a_to_b_ev": 0.890, "delta_g_a_to_b_ev": 0.857}
{"tautomer_a": "CC(=O)CCC(=O)C=CO", "tautomer_b": "CC(O)=CCC(=O)C=CO", "delta_h_a_to_b_ev": 0.391, "delta_g_a_to_b_ev": 0.430}
{"tautomer_a": "CC(=O)CCC(=O)C=CO", "tautomer_b": "C=C(O)CCC(=O)C=CO", "delta_h_a_to_b_ev": 0.591, "delta_g_a_to_b_ev": 0.609}
{"tautomer_a": "CC(=O)CCC(=O)C=CO", "tautomer_b": "CC(O)=CCC(O)=CC=O", "delta_h_a_to_b_ev": 0.472, "delta_g_a_to_b_ev": 0.507}